**Dissociation curves, computed (gas phase, molecules kept rigid in the shapes that they have in contact, zero with the same shapes far apart, ±0.1 kcal/mol)**

C=CC(=O)CF and c1ccncc1, C···N:

| distance (Å) | interaction energy (kcal/mol) |
| --- | --- |
| 2.37 | -3.0 |
| 2.57 | -5.5 |
| 2.77 | -6.0 |
| 2.97 | -5.7 |
| 3.17 | -5.0 |
| 3.47 | -3.8 |
| 3.77 | -2.8 |
| 4.27 | -1.6 |
| 4.77 | -0.9 |
| 5.77 | -0.3 |
| 6.77 | -0.1 |
| 8.77 | 0.0 |

C/C(CCl)=N/O and CC(N)=O, H···O:

| distance (Å) | interaction energy (kcal/mol) |
| --- | --- |
| 1.36 | -4.1 |
| 1.56 | -11.3 |
| 1.76 | -12.8 |
| 1.96 | -12.0 |
| 2.16 | -10.4 |
| 2.46 | -7.8 |
| 2.76 | -5.6 |
| 3.26 | -3.2 |
| 3.76 | -1.9 |
| 4.76 | -0.8 |
| 5.76 | -0.4 |
| 7.76 | -0.1 |

C#CC[C@@H](O)S and CNC(C)=O, H···O:

| distance (Å) | interaction energy (kcal/mol) |
| --- | --- |
| 1.35 | -5.3 |
| 1.55 | -12.7 |
| 1.75 | -14.3 |
| 1.95 | -13.5 |
| 2.15 | -11.8 |
| 2.45 | -9.0 |
| 2.75 | -6.7 |
| 3.25 | -4.1 |
| 3.75 | -2.6 |
| 4.75 | -1.2 |
| 5.75 | -0.6 |
| 7.75 | -0.2 |